**Bonds broken and formed (calculated, gas phase, 298.15 K, bond dissociation enthalpies in kJ/mol, ±2 kJ/mol)**

C=CCCC(=O)C(=O)CCN + O -> C=CCCC(=O)C(=O)CO + CN
Broken: C-C in C=CCCC(=O)C(=O)CCN 320.5, O-H in O 496.4
Formed: C-O in C=CCCC(=O)C(=O)CO 366.0, C-H in CN 387.8
ΔH = 816.9 - 753.8 = 63.1 kJ/mol

CC(=O)Nc1cnc(OC(C)=O)nc1 + CCl -> CNC(C)=O + CC(=O)Oc1ncc(Cl)cn1
Broken: N-C in CC(=O)Nc1cnc(OC(C)=O)nc1 463.1, C-Cl in CCl 349.7
Formed: N-C in CNC(C)=O 394.4, C-Cl in CC(=O)Oc1ncc(Cl)cn1 406.5
ΔH = 812.8 - 800.9 = 11.9 kJ/mol

COC(=O)CC(=O)CC(=O)OO + C -> CC + O=C(O)CC(=O)CC(=O)OO
Broken: C-O in COC(=O)CC(=O)CC(=O)OO 378.5, C-H in C 438.0
Formed: C-C in CC 376.5, O-H in O=C(O)CC(=O)CC(=O)OO 468.4
ΔH = 816.5 - 844.9 = -28.4 kJ/mol

C=CC(C[N+](=O)[O-])C(=O)NCS(C)(=O)=O + S -> O=[N+]([O-])CS + C=CCC(=O)NCS(C)(=O)=O
Broken: C-C in C=CC(C[N+](=O)[O-])C(=O)NCS(C)(=O)=O 312.6, S-H in S 380.5
Formed: C-S in O=[N+]([O-])CS 301.7, C-H in C=CCC(=O)NCS(C)(=O)=O 348.8
ΔH = 693.1 - 650.5 = 42.6 kJ/mol